Calculated positions (Å), a relaxed molecule. Atoms in the order of the SMILES, hydrogens last

C1: at (-0.845, -3.796, 2.136)
S2: at (0.694, -2.872, 1.968)
C3: at (0.176, -1.506, 0.972)
C4: at (1.078, -1.035, 0.088)
C5: at (0.968, 0.139, -0.783)
C6: at (-0.240, 0.572, -1.346)
C7: at (-0.279, 1.677, -2.183)
C8: at (0.901, 2.349, -2.460)
N9: at (0.862, 3.518, -3.342)
O10: at (1.920, 4.077, -3.592)
O11: at (-0.227, 3.865, -3.778)
C12: at (2.119, 1.941, -1.939)
C13: at (2.142, 0.830, -1.111)
C14: at (-1.159, -0.909, 1.253)
C15: at (-1.497, -0.485, 2.658)
C16: at (-1.276, 0.552, 1.598)
H17: at (-1.606, -3.196, 2.627)
H18: at (-0.611, -4.656, 2.757)
H19: at (-1.199, -4.140, 1.167)
H20: at (2.025, -1.560, 0.026)
H21: at (-1.150, 0.030, -1.146)
H22: at (-1.202, 2.016, -2.629)
H23: at (3.017, 2.483, -2.188)
H24: at (3.085, 0.494, -0.699)
H25: at (-1.980, -1.332, 0.686)
H26: at (-0.723, -0.614, 3.400)
H27: at (-2.505, -0.653, 3.005)
H28: at (-0.358, 1.120, 1.636)
H29: at (-2.132, 1.092, 1.222)

Bonds of each atom but hydrogen, with their lengths:
C1: S2 1.803, H17 1.086, H18 1.086, H19 1.087
S2: C1 1.803, C3 1.768
C3: S2 1.768, C4 1.348, C14 1.489
C4: C3 1.348, C5 1.466, H20 1.085
C5: C4 1.466, C6 1.401, C13 1.401
C6: C5 1.401, C7 1.387, H21 1.078
C7: C6 1.387, C8 1.386, H22 1.080
C8: C7 1.386, N9 1.465, C12 1.386
N9: C8 1.465, O10 1.222, O11 1.223
O10: N9 1.222
O11: N9 1.223
C12: C8 1.386, C13 1.386, H23 1.078
C13: C5 1.401, C12 1.386, H24 1.083
C14: C3 1.489, C15 1.506, C16 1.506, H25 1.084
C15: C14 1.506, C16 1.499, H26 1.080, H27 1.079
C16: C14 1.506, C15 1.499, H28 1.080, H29 1.080

Double bonds: C3=C4, N9=O10
Aromatic bonds: C5:C6, C5:C13, C6:C7, C7:C8, C8:C12, C12:C13

SMILES: CS/C(=C/c1ccc([N+](=O)[O-])cc1)C1CC1